Bond lengths and angles (calculated, isolated molecules, atoms numbered as in the SMILES, hydrogens last)

O=C(O)C/C=C(\c1cccs1)C1CC1

{"bond": "O1=C2", "length_angstrom": 1.203}
{"bond": "C2-O3", "length_angstrom": 1.349}
{"bond": "C2-C4", "length_angstrom": 1.508}
{"bond": "C4-C5", "length_angstrom": 1.495}
{"bond": "C5=C6", "length_angstrom": 1.340}
{"bond": "C6-C7", "length_angstrom": 1.472}
{"bond": "C7:C8", "length_angstrom": 1.372}
{"bond": "C8:C9", "length_angstrom": 1.421}
{"bond": "C9:C10", "length_angstrom": 1.365}
{"bond": "C10:S11", "length_angstrom": 1.711}
{"bond": "C6-C12", "length_angstrom": 1.490}
{"bond": "C12-C13", "length_angstrom": 1.498}
{"bond": "C13-C14", "length_angstrom": 1.505}
{"bond": "S11:C7", "length_angstrom": 1.726}
{"bond": "C14-C12", "length_angstrom": 1.505}
{"bond": "O3-H15", "length_angstrom": 0.966}
{"bond": "C4-H16", "length_angstrom": 1.092}
{"bond": "C4-H17", "length_angstrom": 1.090}
{"bond": "C5-H18", "length_angstrom": 1.083}
{"bond": "C8-H19", "length_angstrom": 1.080}
{"bond": "C9-H20", "length_angstrom": 1.079}
{"bond": "C10-H21", "length_angstrom": 1.077}
{"bond": "C12-H22", "length_angstrom": 1.084}
{"bond": "C13-H23", "length_angstrom": 1.079}
{"bond": "C13-H24", "length_angstrom": 1.079}
{"bond": "C14-H25", "length_angstrom": 1.079}
{"bond": "C14-H26", "length_angstrom": 1.080}

{"angle": "O1-C2-O3", "value_degrees": 122.5}
{"angle": "O1-C2-C4", "value_degrees": 126.2}
{"angle": "O3-C2-C4", "value_degrees": 111.3}
{"angle": "C2-C4-C5", "value_degrees": 113.6}
{"angle": "C4-C5-C6", "value_degrees": 126.0}
{"angle": "C5-C6-C7", "value_degrees": 122.4}
{"angle": "C5-C6-C12", "value_degrees": 122.1}
{"angle": "C7-C6-C12", "value_degrees": 115.5}
{"angle": "C6-C7-C8", "value_degrees": 128.4}
{"angle": "C6-C7-S11", "value_degrees": 121.0}
{"angle": "C8-C7-S11", "value_degrees": 110.5}
{"angle": "C7-C8-C9", "value_degrees": 113.0}
{"angle": "C8-C9-C10", "value_degrees": 112.5}
{"angle": "C9-C10-S11", "value_degrees": 111.6}

O=C/C(=C/B(O)O)C1CC1

{"bond": "O1=C2", "length_angstrom": 1.209}
{"bond": "C2-C3", "length_angstrom": 1.487}
{"bond": "C3=C4", "length_angstrom": 1.347}
{"bond": "C4-B5", "length_angstrom": 1.568}
{"bond": "B5-O6", "length_angstrom": 1.360}
{"bond": "B5-O7", "length_angstrom": 1.360}
{"bond": "C3-C8", "length_angstrom": 1.489}
{"bond": "C8-C9", "length_angstrom": 1.500}
{"bond": "C9-C10", "length_angstrom": 1.499}
{"bond": "C10-C8", "length_angstrom": 1.516}
{"bond": "C2-H11", "length_angstrom": 1.105}
{"bond": "C4-H12", "length_angstrom": 1.088}
{"bond": "O6-H13", "length_angstrom": 0.960}
{"bond": "O7-H14", "length_angstrom": 0.960}
{"bond": "C8-H15", "length_angstrom": 1.083}
{"bond": "C9-H16", "length_angstrom": 1.078}
{"bond": "C9-H17", "length_angstrom": 1.079}
{"bond": "C10-H18", "length_angstrom": 1.080}
{"bond": "C10-H19", "length_angstrom": 1.081}

{"angle": "O1-C2-C3", "value_degrees": 124.5}
{"angle": "C2-C3-C4", "value_degrees": 116.7}
{"angle": "C2-C3-C8", "value_degrees": 116.4}
{"angle": "C4-C3-C8", "value_degrees": 126.9}
{"angle": "C3-C4-B5", "value_degrees": 128.9}
{"angle": "C4-B5-O6", "value_degrees": 124.9}
{"angle": "C4-B5-O7", "value_degrees": 116.2}
{"angle": "O6-B5-O7", "value_degrees": 118.8}
{"angle": "C3-C8-C9", "value_degrees": 118.7}
{"angle": "C3-C8-C10", "value_degrees": 121.5}
{"angle": "C9-C8-C10", "value_degrees": 59.6}
{"angle": "C8-C9-C10", "value_degrees": 60.8}
{"angle": "C9-C10-C8", "value_degrees": 59.6}

O=C/C(=C\B(O)O)C1CC1

{"bond": "O1=C2", "length_angstrom": 1.213}
{"bond": "C2-C3", "length_angstrom": 1.491}
{"bond": "C3=C4", "length_angstrom": 1.352}
{"bond": "C4-B5", "length_angstrom": 1.562}
{"bond": "B5-O6", "length_angstrom": 1.369}
{"bond": "B5-O7", "length_angstrom": 1.361}
{"bond": "C3-C8", "length_angstrom": 1.479}
{"bond": "C8-C9", "length_angstrom": 1.510}
{"bond": "C9-C10", "length_angstrom": 1.492}
{"bond": "C10-C8", "length_angstrom": 1.511}
{"bond": "C2-H11", "length_angstrom": 1.094}
{"bond": "C4-H12", "length_angstrom": 1.090}
{"bond": "O6-H13", "length_angstrom": 0.956}
{"bond": "O7-H14", "length_angstrom": 0.960}
{"bond": "C8-H15", "length_angstrom": 1.079}
{"bond": "C9-H16", "length_angstrom": 1.080}
{"bond": "C9-H17", "length_angstrom": 1.079}
{"bond": "C10-H18", "length_angstrom": 1.079}
{"bond": "C10-H19", "length_angstrom": 1.080}

{"angle": "O1-C2-C3", "value_degrees": 122.4}
{"angle": "C2-C3-C4", "value_degrees": 120.7}
{"angle": "C2-C3-C8", "value_degrees": 115.2}
{"angle": "C4-C3-C8", "value_degrees": 124.1}
{"angle": "C3-C4-B5", "value_degrees": 130.7}
{"angle": "C4-B5-O6", "value_degrees": 120.2}
{"angle": "C4-B5-O7", "value_degrees": 123.2}
{"angle": "O6-B5-O7", "value_degrees": 116.6}
{"angle": "C3-C8-C9", "value_degrees": 120.1}
{"angle": "C3-C8-C10", "value_degrees": 120.0}
{"angle": "C9-C8-C10", "value_degrees": 59.2}
{"angle": "C8-C9-C10", "value_degrees": 60.4}
{"angle": "C9-C10-C8", "value_degrees": 60.4}

O=C/C(=C/C(F)(F)F)C1CC1

{"bond": "O1=C2", "length_angstrom": 1.206}
{"bond": "C2-C3", "length_angstrom": 1.491}
{"bond": "C3=C4", "length_angstrom": 1.339}
{"bond": "C4-C5", "length_angstrom": 1.497}
{"bond": "C5-F6", "length_angstrom": 1.339}
{"bond": "C5-F7", "length_angstrom": 1.331}
{"bond": "C5-F8", "length_angstrom": 1.341}
{"bond": "C3-C9", "length_angstrom": 1.481}
{"bond": "C9-C10", "length_angstrom": 1.500}
{"bond": "C10-C11", "length_angstrom": 1.501}
{"bond": "C11-C9", "length_angstrom": 1.505}
{"bond": "C2-H12", "length_angstrom": 1.105}
{"bond": "C4-H13", "length_angstrom": 1.083}
{"bond": "C9-H14", "length_angstrom": 1.082}
{"bond": "C10-H15", "length_angstrom": 1.079}
{"bond": "C10-H16", "length_angstrom": 1.079}
{"bond": "C11-H17", "length_angstrom": 1.080}
{"bond": "C11-H18", "length_angstrom": 1.078}

{"angle": "O1-C2-C3", "value_degrees": 123.7}
{"angle": "C2-C3-C4", "value_degrees": 114.9}
{"angle": "C2-C3-C9", "value_degrees": 116.8}
{"angle": "C4-C3-C9", "value_degrees": 128.3}
{"angle": "C3-C4-C5", "value_degrees": 127.1}
{"angle": "C4-C5-F6", "value_degrees": 109.5}
{"angle": "C4-C5-F7", "value_degrees": 113.5}
{"angle": "C4-C5-F8", "value_degrees": 111.9}
{"angle": "F6-C5-F7", "value_degrees": 107.3}
{"angle": "F6-C5-F8", "value_degrees": 106.8}
{"angle": "F7-C5-F8", "value_degrees": 107.5}
{"angle": "C3-C9-C10", "value_degrees": 122.4}
{"angle": "C3-C9-C11", "value_degrees": 118.3}
{"angle": "C10-C9-C11", "value_degrees": 59.9}

O=C/C(=C/C(F)F)C1CC1

{"bond": "O1=C2", "length_angstrom": 1.208}
{"bond": "C2-C3", "length_angstrom": 1.486}
{"bond": "C3=C4", "length_angstrom": 1.340}
{"bond": "C4-C5", "length_angstrom": 1.490}
{"bond": "C5-F6", "length_angstrom": 1.363}
{"bond": "C5-F7", "length_angstrom": 1.359}
{"bond": "C3-C8", "length_angstrom": 1.482}
{"bond": "C8-C9", "length_angstrom": 1.506}
{"bond": "C9-C10", "length_angstrom": 1.500}
{"bond": "C10-C8", "length_angstrom": 1.504}
{"bond": "C2-H11", "length_angstrom": 1.104}
{"bond": "C4-H12", "length_angstrom": 1.085}
{"bond": "C5-H13", "length_angstrom": 1.085}
{"bond": "C8-H14", "length_angstrom": 1.082}
{"bond": "C9-H15", "length_angstrom": 1.079}
{"bond": "C9-H16", "length_angstrom": 1.080}
{"bond": "C10-H17", "length_angstrom": 1.080}
{"bond": "C10-H18", "length_angstrom": 1.078}

{"angle": "O1-C2-C3", "value_degrees": 123.7}
{"angle": "C2-C3-C4", "value_degrees": 116.2}
{"angle": "C2-C3-C8", "value_degrees": 116.9}
{"angle": "C4-C3-C8", "value_degrees": 126.9}
{"angle": "C3-C4-C5", "value_degrees": 125.3}
{"angle": "C4-C5-F6", "value_degrees": 110.1}
{"angle": "C4-C5-F7", "value_degrees": 108.8}
{"angle": "F6-C5-F7", "value_degrees": 106.7}
{"angle": "C3-C8-C9", "value_degrees": 122.1}
{"angle": "C3-C8-C10", "value_degrees": 118.3}
{"angle": "C9-C8-C10", "value_degrees": 59.8}
{"angle": "C8-C9-C10", "value_degrees": 60.1}
{"angle": "C9-C10-C8", "value_degrees": 60.2}

O=C/C(=C\C(F)F)C1CC1

{"bond": "O1=C2", "length_angstrom": 1.211}
{"bond": "C2-C3", "length_angstrom": 1.483}
{"bond": "C3=C4", "length_angstrom": 1.347}
{"bond": "C4-C5", "length_angstrom": 1.489}
{"bond": "C5-F6", "length_angstrom": 1.361}
{"bond": "C5-F7", "length_angstrom": 1.362}
{"bond": "C3-C8", "length_angstrom": 1.479}
{"bond": "C8-C9", "length_angstrom": 1.513}
{"bond": "C9-C10", "length_angstrom": 1.494}
{"bond": "C10-C8", "length_angstrom": 1.513}
{"bond": "C2-H11", "length_angstrom": 1.099}
{"bond": "C4-H12", "length_angstrom": 1.084}
{"bond": "C5-H13", "length_angstrom": 1.085}
{"bond": "C8-H14", "length_angstrom": 1.081}
{"bond": "C9-H15", "length_angstrom": 1.077}
{"bond": "C9-H16", "length_angstrom": 1.079}
{"bond": "C10-H17", "length_angstrom": 1.077}
{"bond": "C10-H18", "length_angstrom": 1.079}

{"angle": "O1-C2-C3", "value_degrees": 124.1}
{"angle": "C2-C3-C4", "value_degrees": 120.2}
{"angle": "C2-C3-C8", "value_degrees": 120.6}
{"angle": "C4-C3-C8", "value_degrees": 119.3}
{"angle": "C3-C4-C5", "value_degrees": 128.3}
{"angle": "C4-C5-F6", "value_degrees": 108.9}
{"angle": "C4-C5-F7", "value_degrees": 108.8}
{"angle": "F6-C5-F7", "value_degrees": 106.5}
{"angle": "C3-C8-C9", "value_degrees": 123.3}
{"angle": "C3-C8-C10", "value_degrees": 123.2}
{"angle": "C9-C8-C10", "value_degrees": 59.2}
{"angle": "C8-C9-C10", "value_degrees": 60.4}
{"angle": "C9-C10-C8", "value_degrees": 60.4}